One bond to hydrogen stretched or pressed, calculated positions (Å) and forces (eV/Å, ±0.009). Atoms in the order of the SMILES, hydrogens last

molecule	bond	relaxed length (Å)	length (Å)	force on H, away from its neighbour (eV/Å)	energy above the relaxed shape (eV)
N#C[C@H](C=O)/C=C\C1CC1	C6–H13	1.080	1.188	-2.789	0.167
CC(=O)C/C=C/C=C\C=C\N(C)C	C7–H21	1.083	1.191	-2.737	0.164

N#C[C@H](C=O)/C=C\C1CC1

19
positions, forces
N 2.234 -0.991 -1.971 -0.041 -0.011 0.009
C 1.157 -1.278 -1.665 0.038 0.011 0.003
C -0.200 -1.648 -1.260 -0.014 -0.114 0.012
C -1.252 -0.772 -1.935 -0.032 -0.031 0.030
O -1.013 0.184 -2.620 0.016 0.041 -0.029
C -0.409 -1.599 0.243 -0.825 -2.178 1.118
C -0.217 -0.505 0.988 -0.056 -0.132 0.105
C 0.247 0.807 0.527 0.022 0.033 -0.029
C -0.260 2.036 1.250 -0.001 -0.036 0.007
C 1.153 1.597 1.445 -0.007 -0.022 0.029
H -0.380 -2.671 -1.602 0.005 0.038 0.003
H -2.284 -1.084 -1.708 0.007 -0.003 0.001
H -0.786 -2.601 0.758 0.886 2.359 -1.195
H -0.408 -0.588 2.054 0.007 0.010 -0.024
H 0.434 0.925 -0.529 -0.003 0.000 0.002
H -0.447 2.911 0.648 -0.007 0.022 -0.015
H -0.957 1.877 2.059 0.002 0.002 0.001
H 1.416 1.140 2.388 -0.004 0.008 -0.021
H 1.939 2.168 0.977 0.007 0.007 -0.006

CC(=O)C/C=C/C=C\C=C\N(C)C

30
positions, forces
C 0.145 1.287 -4.408 0.019 0.005 0.010
C 1.213 2.260 -3.981 0.008 0.039 -0.022
O 1.444 3.279 -4.594 -0.011 -0.043 0.020
C 1.972 1.915 -2.710 0.013 0.017 0.009
C 1.173 2.345 -1.516 -0.001 -0.029 0.009
C 0.644 1.499 -0.617 0.000 0.172 -0.026
C -0.138 1.927 0.524 -0.362 2.455 0.253
C -0.678 1.112 1.458 -0.004 0.102 0.005
C -0.582 -0.328 1.512 0.022 0.023 -0.022
C -1.153 -1.022 2.522 -0.008 -0.018 0.014
N -1.210 -2.390 2.660 -0.005 0.005 0.011
C -1.229 -2.898 4.018 -0.017 0.007 -0.019
C -0.447 -3.183 1.727 -0.009 -0.015 -0.006
H -0.439 1.706 -5.221 -0.014 0.005 -0.011
H 0.618 0.361 -4.737 -0.001 0.000 0.002
H -0.497 1.044 -3.562 -0.002 -0.004 -0.001
H 2.150 0.840 -2.662 0.006 -0.008 -0.007
H 2.925 2.441 -2.746 -0.013 -0.013 -0.004
H 1.010 3.412 -1.405 -0.004 -0.007 0.007
H 0.820 0.437 -0.747 -0.012 -0.008 0.020
H -0.306 3.101 0.638 0.389 -2.695 -0.278
H -1.238 1.578 2.260 -0.018 0.000 0.023
H -0.047 -0.849 0.731 0.001 -0.005 -0.002
H -1.661 -0.482 3.312 -0.002 0.005 0.003
H -1.886 -2.278 4.625 0.009 -0.008 0.001
H -0.233 -2.901 4.474 0.003 0.002 0.004
H -1.615 -3.915 4.020 0.004 0.004 0.002
H -0.751 -2.948 0.708 0.009 -0.002 0.005
H 0.633 -3.008 1.818 -0.001 0.000 0.001
H -0.648 -4.236 1.911 0.004 0.014 -0.004